Bonds broken and formed (computed, isolated molecules, 298.15 K, bond dissociation enthalpies in kJ/mol, ±2 kJ/mol):

O=C=Cc1ccco1 + chlorine, ClCl -> O=C=Cc1cc(Cl)co1 + hydrogen chloride, Cl; broken C-H in O=C=Cc1ccco1 501.7, Cl-Cl in chlorine, ClCl 242.0; formed C-Cl in O=C=Cc1cc(Cl)co1 421.4, H-Cl in hydrogen chloride, Cl 431.1; ΔH 743.7 - 852.5 = -108.8 kJ/mol